## Enthalpies of isomers, calculated (gas phase, 298.15 K)

### C10H11NO4S3 (±0.012 eV)

{"isomer": "COc1nc(C=O)c(S(=O)(=O)[C@H]2CC[C@@H]3S[C@H]23)s1", "enthalpy_above_the_lowest_of_these_ev": 0.000}
{"isomer": "COc1nc(C=O)c(S(=O)(=O)[C@H]2CC[C@H]3S[C@H]32)s1", "enthalpy_above_the_lowest_of_these_ev": 0.045}

### C7H10N2O2 (±0.02 eV)

{"isomer": "N#CNC(=O)[C@H]1CCC[C@@H]1O", "enthalpy_above_the_lowest_of_these_ev": 0.000}
{"isomer": "CCOc1ncccc1NO", "enthalpy_above_the_lowest_of_these_ev": 1.601}
{"isomer": "CCO[C@H]1CCc2onnc21", "enthalpy_above_the_lowest_of_these_ev": 2.330}

### C13H17NO2S (±0.03 eV)

{"isomer": "C[C@H]1C[C@@](Oc2ccccc2)(C(N)=O)CCS1", "enthalpy_above_the_lowest_of_these_ev": 0.000}
{"isomer": "O=C(O)[C@H]1CCC[C@H]1NCSc1ccccc1", "enthalpy_above_the_lowest_of_these_ev": 0.223}
{"isomer": "O=C(Oc1ccc[nH]1)[C@]12CCCC[C@H]1CSC2", "enthalpy_above_the_lowest_of_these_ev": 0.374}
{"isomer": "CC(C)(C)c1ccc2c(S(C)(=O)=O)c[nH]c2c1", "enthalpy_above_the_lowest_of_these_ev": 0.462}
{"isomer": "C#Cc1cccc(S(=O)(=O)NCC(C)(C)C)c1", "enthalpy_above_the_lowest_of_these_ev": 2.324}